# Calculated enthalpies of isomers (isolated molecules, 298.15 K, ±0.5 kcal/mol)

## C9H14S

isomer: relative enthalpy (kcal/mol)
CSC1=CCC[C@H]1C1CC1: 0.0
C=C(C)/C=C/[C@H]1C[C@H]1SC: 9.4

## C9H10N2

CCc1nccc2[nH]ccc12: 0.0
CCc1cc(C#N)ccc1N: 1.3
CNc1c[nH]c2ccccc12: 8.6
CNc1cc(C)cc(C#N)c1: 8.7
CCc1nccc2c[nH]cc12: 9.1
C[C@H](CC#N)c1cccnc1: 10.9
CCc1ccc2c[nH]nc2c1: 14.0
C#Cc1cc(C(C)C)ncn1: 43.6

## C15H16F3N3O2S

CS[C@]1(C#N)Cc2ncnc(C(C)(C)C)c2[C@]1(C=O)OC(F)(F)F: 0.0
CS[C@]1(C#N)Cc2ncnc(C(C)(C)C)c2[C@@]1(C=O)OC(F)(F)F: 1.2